Conformers of COc1ccc([C@H]2C[C@H]2OC)cc1 (calculated, isolated molecules, atoms numbered as in the SMILES, hydrogens last, ±0.4 kJ/mol):

conformer	shape	relative energy (kJ/mol)
1	C1-O2-C3-C4 -180°; C5-C6-C7-C8 157°; C8-C9-O10-C11 153°	0.00
2	C1-O2-C3-C4 0°; C5-C6-C7-C8 157°; C8-C9-O10-C11 153°	0.10
3	C1-O2-C3-C4 179°; C5-C6-C7-C8 -136°; C8-C9-O10-C11 -82°	7.33
4	C1-O2-C3-C4 0°; C5-C6-C7-C8 -130°; C8-C9-O10-C11 -81°	7.40